# Bond lengths and angles, computed (isolated molecules, atoms numbered as in the SMILES, hydrogens last)

## CC(=O)Cc1ccnc(CC(C)=O)n1

bond: length (Å)
C1-C2: 1.502
C2=O3: 1.210
C2-C4: 1.529
C4-C5: 1.500
C5:C6: 1.392
C6:C7: 1.383
C7:N8: 1.336
N8:C9: 1.333
C9-C10: 1.494
C10-C11: 1.524
C11-C12: 1.505
C11=O13: 1.209
C9:N14: 1.336
N14:C5: 1.334
C1-H15: 1.085
C1-H16: 1.091
C1-H17: 1.091
C4-H18: 1.087
C4-H19: 1.089
C6-H20: 1.080
C7-H21: 1.082
C10-H22: 1.091
C10-H23: 1.089
C12-H24: 1.085
C12-H25: 1.090
C12-H26: 1.090

angle: value (degrees)
C1-C2-O3: 123.0
C1-C2-C4: 116.8
O3-C2-C4: 120.2
C2-C4-C5: 109.3
C4-C5-C6: 121.6
C4-C5-N14: 117.1
C6-C5-N14: 121.2
C5-C6-C7: 116.9
C6-C7-N8: 122.6
C7-N8-C9: 115.8
N8-C9-C10: 117.2
N8-C9-N14: 126.5
C10-C9-N14: 116.2
C9-C10-C11: 111.3

## CC(=O)Cc1ccnc(CCO)n1

bond: length (Å)
C1-C2: 1.502
C2=O3: 1.209
C2-C4: 1.527
C4-C5: 1.502
C5:C6: 1.392
C6:C7: 1.382
C7:N8: 1.336
N8:C9: 1.337
C9-C10: 1.502
C10-C11: 1.521
C11-O12: 1.412
C9:N13: 1.339
N13:C5: 1.335
C1-H14: 1.090
C1-H15: 1.091
C1-H16: 1.085
C4-H17: 1.087
C4-H18: 1.088
C6-H19: 1.079
C7-H20: 1.082
C10-H21: 1.093
C10-H22: 1.090
C11-H23: 1.088
C11-H24: 1.095
O12-H25: 0.964

angle: value (degrees)
C1-C2-O3: 123.2
C1-C2-C4: 116.3
O3-C2-C4: 120.5
C2-C4-C5: 108.8
C4-C5-C6: 121.3
C4-C5-N13: 117.2
C6-C5-N13: 121.5
C5-C6-C7: 116.7
C6-C7-N8: 122.4
C7-N8-C9: 116.7
N8-C9-C10: 118.0
N8-C9-N13: 125.3
C10-C9-N13: 116.7
C9-C10-C11: 114.0

## CC(=O)Cc1ccnc(CO)n1

bond: length (Å)
C1-C2: 1.502
C2=O3: 1.209
C2-C4: 1.527
C4-C5: 1.502
C5:C6: 1.395
C6:C7: 1.380
C7:N8: 1.338
N8:C9: 1.328
C9-C10: 1.505
C10-O11: 1.402
C9:N12: 1.337
N12:C5: 1.333
C1-H13: 1.090
C1-H14: 1.091
C1-H15: 1.085
C4-H16: 1.087
C4-H17: 1.088
C6-H18: 1.079
C7-H19: 1.082
C10-H20: 1.093
C10-H21: 1.093
O11-H22: 0.966

angle: value (degrees)
C1-C2-O3: 123.3
C1-C2-C4: 116.3
O3-C2-C4: 120.5
C2-C4-C5: 108.5
C4-C5-C6: 121.2
C4-C5-N12: 117.3
C6-C5-N12: 121.4
C5-C6-C7: 117.0
C6-C7-N8: 122.1
C7-N8-C9: 116.3
N8-C9-C10: 116.8
N8-C9-N12: 126.5
C10-C9-N12: 116.7
C9-C10-O11: 112.6

## CC(=O)Cc1ccncn1

bond: length (Å)
C1-C2: 1.502
C2=O3: 1.210
C2-C4: 1.526
C4-C5: 1.503
C5:C6: 1.392
C6:C7: 1.384
C7:N8: 1.336
N8:C9: 1.330
C9:N10: 1.334
N10:C5: 1.337
C1-H11: 1.090
C1-H12: 1.085
C1-H13: 1.091
C4-H14: 1.088
C4-H15: 1.087
C6-H16: 1.080
C7-H17: 1.082
C9-H18: 1.082

angle: value (degrees)
C1-C2-O3: 123.2
C1-C2-C4: 116.3
O3-C2-C4: 120.5
C2-C4-C5: 108.6
C4-C5-C6: 121.3
C4-C5-N10: 117.4
C6-C5-N10: 121.3
C5-C6-C7: 117.1
C6-C7-N8: 122.5
C7-N8-C9: 115.4
N8-C9-N10: 127.4
C9-N10-C5: 116.4

## CC(=O)Cc1nccc(-c2ccc(C#N)cc2)n1

bond: length (Å)
C1-C2: 1.505
C2=O3: 1.208
C2-C4: 1.523
C4-C5: 1.494
C5:N6: 1.336
N6:C7: 1.333
C7:C8: 1.384
C8:C9: 1.393
C9-C10: 1.479
C10:C11: 1.396
C11:C12: 1.386
C12:C13: 1.395
C13-C14: 1.434
C14#N15: 1.158
C13:C16: 1.397
C16:C17: 1.385
C9:N18: 1.338
N18:C5: 1.333
C17:C10: 1.397
C1-H19: 1.090
C1-H20: 1.091
C1-H21: 1.085
C4-H22: 1.091
C4-H23: 1.090
C7-H24: 1.082
C8-H25: 1.079
C11-H26: 1.080
C12-H27: 1.080
C16-H28: 1.080
C17-H29: 1.079

angle: value (degrees)
C1-C2-O3: 122.6
C1-C2-C4: 115.5
O3-C2-C4: 121.9
C2-C4-C5: 111.5
C4-C5-N6: 116.7
C4-C5-N18: 116.8
N6-C5-N18: 126.5
C5-N6-C7: 115.7
N6-C7-C8: 122.7
C7-C8-C9: 117.0
C8-C9-C10: 122.5
C8-C9-N18: 120.8
C10-C9-N18: 116.7
C9-C10-C11: 121.2